# Reaction energies (computed, gas phase, 298.15 K, ±0.6 kcal/mol)

| reaction | type | ΔH (kcal/mol) | Gibbs energy of reaction (kcal/mol) | log10 K |
| --- | --- | --- | --- | --- |
| CCCC(C)CCN + ClCl (chlorine) ⇌ CCCC(C)CC(N)Cl + Cl (hydrogen chloride) | chlorination of a saturated carbon | -37.2 | -36.1 | 26.5 |
| CCCC(C)CCN + C (methane) ⇌ CC (ethane) + CCCCCCN | exchange of groups with methane | 3.4 | 2.3 | -1.7 |
| CCCC(C)CCN + ClCl (chlorine) ⇌ CCCC(CCl)CCN + Cl (hydrogen chloride) | chlorination of a saturated carbon | -29.5 | -28.4 | 20.8 |
| [SiH3]C1COO1 + ClCl (chlorine) ⇌ [SiH3]C1OOC1Cl + Cl (hydrogen chloride) | chlorination of a saturated carbon | -32.6 | -32.0 | 23.5 |
| [SiH3]C1COO1 + ClCl (chlorine) ⇌ [SiH3]C1(Cl)COO1 + Cl (hydrogen chloride) | chlorination of a saturated carbon | -33.0 | -32.4 | 23.7 |
| Cc1ncnnc1CF + O[N+](=O)[O-] (nitric acid) ⇌ Cc1nc([N+](=O)[O-])nnc1CF + O (water) | nitration of the aromatic ring with nitric acid | -21.4 | -20.1 | 14.7 |
| Cc1ncnnc1CF + ClCl (chlorine) ⇌ FCc1nncnc1CCl + Cl (hydrogen chloride) | chlorination of a saturated carbon | -24.7 | -23.7 | 17.4 |
| Cc1ncnnc1CF + C (methane) ⇌ CF (fluoromethane) + Cc1ncnnc1C | exchange of groups with methane | 1.9 | 0.6 | -0.5 |
| Cc1ncnnc1CF + ClCl (chlorine) ⇌ Cc1nc(Cl)nnc1CF + Cl (hydrogen chloride) | chlorination of the aromatic ring | -28.5 | -28.0 | 20.6 |
| Cc1ncnnc1CF + ClCl (chlorine) ⇌ Cc1ncnnc1C(F)Cl + Cl (hydrogen chloride) | chlorination of a saturated carbon | -29.2 | -28.4 | 20.8 |